Calculated reaction enthalpies from bond strengths (gas phase, 298.15 K, bond dissociation enthalpies in kcal/mol, machine-learned potential, ±0.5 kcal/mol)

CP(C)(=O)c1ccco1 + ClCl → CP(C)(=O)c1ccc(Cl)o1 + Cl
Broken: C-H in CP(C)(=O)c1ccco1 119.5, Cl-Cl in ClCl 57.8
Formed: C-Cl in CP(C)(=O)c1ccc(Cl)o1 100.9, H-Cl in Cl 103.0
ΔH = 177.3 - 203.9 = -26.6 kcal/mol

CS(=O)(=O)c1ccco1 + ClCl → Cl + CS(=O)(=O)c1ccc(Cl)o1
Broken: H-C in CS(=O)(=O)c1ccco1 120.2, Cl-Cl in ClCl 57.8
Formed: H-Cl in Cl 103.0, C-Cl in CS(=O)(=O)c1ccc(Cl)o1 97.3
ΔH = 178.0 - 200.3 = -22.3 kcal/mol

CSc1ccc(Br)o1 + CCl → C + CSc1cc(Cl)c(Br)o1
Broken: H-C in CSc1ccc(Br)o1 119.4, C-Cl in CCl 83.6
Formed: H-C in C 104.7, C-Cl in CSc1cc(Cl)c(Br)o1 99.3
ΔH = 203.0 - 204.0 = -1.0 kcal/mol

CSc1ccc(F)o1 + N → Nc1ccc(F)o1 + CS
Broken: C-S in CSc1ccc(F)o1 95.1, N-H in N 107.2
Formed: C-N in Nc1ccc(F)o1 111.1, S-H in CS 86.1
ΔH = 202.3 - 197.2 = 5.1 kcal/mol